# Enthalpies of isomers, calculated (gas phase, 298.15 K)

## C12H20O (±2 kJ/mol)

isomer: ΔH relative to the lowest isomer listed (kJ/mol)
- C=C[C@H]1CCC(=O)[C@@H](C(C)(C)C)C1: 0.0
- C=C[C@H]1C[C@@H](C(C)(C)C)CCC1=O: 2.3
- CC(C)[C@H]1C[C@@H](C2CC2)CCC1=O: 24.9
- CC(C)[C@H]1CCC(=O)[C@@H](C2CC2)C1: 29.9
- CC(C)(C)[C@H]1CC[C@H](C2CC2)C1=O: 31.6
- CC(C)(C)C/C=C/C(=O)CC1CC1: 89.8
- CC(C)(C)CC(=O)/C=C/CC1CC1: 92.3
- C=CC/C=C/[C@H](OC=C)C(C)(C)C: 158.2
- C=CC[C@H](/C=C/C(C)(C)C)OC=C: 160.0
- C=CO[C@H](/C=C/C1CCC1)C(C)C: 181.7
- C=C[C@H](O/C=C/C1CCC1)C(C)C: 187.4
- C=C[C@H](O/C=C\C(C)C)C1CCC1: 187.6

## C10H16O2 (±0.9 kJ/mol)

- COC[C@H]1C=CCC[C@@H]1[C@H]1CO1: 0.0
- COC[C@H]1C=CCC[C@@H]1[C@@H]1CO1: 0.4
- COC[C@H]1C=CCC[C@H]1[C@H]1CO1: 1.7
- COC[C@H]1C=CCC[C@H]1[C@@H]1CO1: 3.7

## C9H12O3 (±0.9 kJ/mol)

- O=C/C=C/C(=O)OCC1CCC1: 0.0
- O=C/C=C\C(=O)OCC1CCC1: 9.3